Proton affinities of C=Cc1cccc(NC(=O)CC(C)(C)C)c1 (computed, gas phase, 298.15 K, from a machine-learned potential, ±0.6 kcal/mol):

ion formed: atom; proton affinity (kcal/mol)
C=Cc1cccc(NC(=[OH+])CC(C)(C)C)c1: O; 216.6